## Isomers of C9H14NPS (computed, gas phase, 298.15 K, from a machine-learned potential, ±0.5 kcal/mol)

| isomer | enthalpy above the lowest of these (kcal/mol) |
| --- | --- |
| CP(C)CSCc1ccncc1 | 6.8 |
| C/N=C(\Cc1cccs1)P(C)C | 22.7 |
| CSCc1ccc(P(C)C)nc1 | 7.1 |
| CNc1cccc([P@](C)CS)c1 | 8.0 |
| CP(C)NCc1cccc(S)c1 | 0.0 |